## Tautomers (computed, gas phase, 298.15 K, ±0.4 kcal/mol)

{"tautomer_a": "C#CCC(O)C(O)=CO", "tautomer_b": "C#CCC(O)C(=O)CO", "delta_h_a_to_b_kcal_per_mol": -7.3, "delta_g_a_to_b_kcal_per_mol": -7.4, "b_at_equilibrium": ">99"}
{"tautomer_a": "C#CCC(O)=C(O)CO", "tautomer_b": "C#CCC(O)C(=O)CO", "delta_h_a_to_b_kcal_per_mol": -10.0, "delta_g_a_to_b_kcal_per_mol": -9.9, "b_at_equilibrium": ">99"}
{"tautomer_a": "C#CCC(O)C(O)C=O", "tautomer_b": "C#CCC(O)C(=O)CO", "delta_h_a_to_b_kcal_per_mol": -1.1, "delta_g_a_to_b_kcal_per_mol": -1.4, "b_at_equilibrium": 92}
{"tautomer_a": "C#CC=C(O)C(O)CO", "tautomer_b": "C#CCC(O)C(=O)CO", "delta_h_a_to_b_kcal_per_mol": -5.4, "delta_g_a_to_b_kcal_per_mol": -6.1, "b_at_equilibrium": ">99"}
{"tautomer_a": "CCC(=O)C(O)=CO", "tautomer_b": "C=CC(O)C(=O)CO", "delta_h_a_to_b_kcal_per_mol": 15.4, "delta_g_a_to_b_kcal_per_mol": 15.1, "b_at_equilibrium": "<1"}
{"tautomer_a": "CCC(=O)C(O)C=O", "tautomer_b": "C=CC(O)C(=O)CO", "delta_h_a_to_b_kcal_per_mol": 13.2, "delta_g_a_to_b_kcal_per_mol": 13.1, "b_at_equilibrium": "<1"}
{"tautomer_a": "CCC(O)C(=O)C=O", "tautomer_b": "C=CC(O)C(=O)CO", "delta_h_a_to_b_kcal_per_mol": 7.3, "delta_g_a_to_b_kcal_per_mol": 7.5, "b_at_equilibrium": "<1"}
{"tautomer_a": "C=CC(O)=C(O)CO", "tautomer_b": "C=CC(O)C(=O)CO", "delta_h_a_to_b_kcal_per_mol": -4.2, "delta_g_a_to_b_kcal_per_mol": -4.7, "b_at_equilibrium": ">99"}
{"tautomer_a": "CCCC(=O)C(=O)CO", "tautomer_b": "C=CCC(O)C(=O)CO", "delta_h_a_to_b_kcal_per_mol": 10.9, "delta_g_a_to_b_kcal_per_mol": 11.8, "b_at_equilibrium": "<1"}
{"tautomer_a": "C=CCC(O)C(O)=CO", "tautomer_b": "C=CCC(O)C(=O)CO", "delta_h_a_to_b_kcal_per_mol": -10.2, "delta_g_a_to_b_kcal_per_mol": -9.9, "b_at_equilibrium": ">99"}
{"tautomer_a": "C=CCC(O)C(O)C=O", "tautomer_b": "C=CCC(O)C(=O)CO", "delta_h_a_to_b_kcal_per_mol": -2.4, "delta_g_a_to_b_kcal_per_mol": -2.5, "b_at_equilibrium": 99}
{"tautomer_a": "CCC=C(O)C(O)C=O", "tautomer_b": "C=CCC(O)C(=O)CO", "delta_h_a_to_b_kcal_per_mol": 2.1, "delta_g_a_to_b_kcal_per_mol": 2.3, "b_at_equilibrium": 2}